Conformers of CC(=O)N[C@H](CO)Cc1ccc(C#N)cc1 (computed, isolated molecules, atoms numbered as in the SMILES, hydrogens last, ±0.004 eV):

conformer	shape	relative energy (eV)
1	C1-C2-N4-C5 169°; C2-N4-C5-C6 63°; N4-C5-C6-O7 -85°; C5-C6-O7-H24 51°; N4-C5-C8-C9 -53°; hydrogen bond O7-H···O3 1.84 Å	0.000
2	C1-C2-N4-C5 173°; C2-N4-C5-C6 56°; N4-C5-C6-O7 -85°; C5-C6-O7-H24 55°; N4-C5-C8-C9 -168°; hydrogen bond O7-H···O3 1.80 Å	0.004
3	C1-C2-N4-C5 -169°; C2-N4-C5-C6 -63°; N4-C5-C6-O7 88°; C5-C6-O7-H24 -52°; N4-C5-C8-C9 -53°; hydrogen bond O7-H···O3 1.83 Å	0.055
4	C1-C2-N4-C5 172°; C2-N4-C5-C6 -89°; N4-C5-C6-O7 -64°; C5-C6-O7-H24 170°; N4-C5-C8-C9 -178°	0.079
5	C1-C2-N4-C5 171°; C2-N4-C5-C6 46°; N4-C5-C6-O7 -86°; C5-C6-O7-H24 63°; N4-C5-C8-C9 41°; hydrogen bond O7-H···O3 1.81 Å	0.109